## Bond lengths and angles, computed (isolated molecules, atoms numbered as in the SMILES, hydrogens last)

### C[S@](=O)/C=C\Oc1ccccc1

bond,length (Å)
C1-S2,1.800
S2=O3,1.481
S2-C4,1.777
C4=C5,1.330
C5-O6,1.363
O6-C7,1.380
C7:C8,1.388
C8:C9,1.392
C9:C10,1.389
C10:C11,1.393
C11:C12,1.388
C12:C7,1.389

angle,value (degrees)
C1-S2-O3,106.9
C1-S2-C4,96.5
O3-S2-C4,105.9
S2-C4-C5,123.0
C4-C5-O6,120.4
C5-O6-C7,117.0
O6-C7-C8,122.2
O6-C7-C12,116.5
C8-C7-C12,121.3
C7-C8-C9,118.9
C8-C9-C10,120.6
C9-C10-C11,119.7
C10-C11-C12,120.4
C11-C12-C7,119.2

### CO[C@]1(C#N)NCC[C@H](C=O)[C@H]1C=O

bond,length (Å)
C1-O2,1.429
O2-C3,1.396
C3-C4,1.494
C4#N5,1.156
C3-N6,1.452
N6-C7,1.463
C7-C8,1.524
C8-C9,1.535
C9-C10,1.511
C10=O11,1.207
C9-C12,1.522
C12-C13,1.516
C13=O14,1.207
C12-C3,1.539

angle,value (degrees)
C1-O2-C3,115.2
O2-C3-C4,110.7
O2-C3-N6,110.2
O2-C3-C12,106.3
C4-C3-N6,107.4
C4-C3-C12,109.0
N6-C3-C12,113.1
C3-C4-N5,178.4
C3-N6-C7,112.8
N6-C7-C8,112.6
C7-C8-C9,110.7
C8-C9-C10,108.2
C8-C9-C12,111.0
C10-C9-C12,110.8

### CO[C@]1(C#N)NCC[C@@H](C=O)[C@H]1C=O

bond,length (Å)
C1-O2,1.419
O2-C3,1.417
C3-C4,1.487
C4#N5,1.156
C3-N6,1.439
N6-C7,1.465
C7-C8,1.520
C8-C9,1.525
C9-C10,1.516
C10=O11,1.206
C9-C12,1.528
C12-C13,1.516
C13=O14,1.206
C12-C3,1.534

angle,value (degrees)
C1-O2-C3,114.7
O2-C3-C4,108.6
O2-C3-N6,116.0
O2-C3-C12,105.3
C4-C3-N6,107.4
C4-C3-C12,111.1
N6-C3-C12,108.6
C3-C4-N5,178.3
C3-N6-C7,113.3
N6-C7-C8,109.5
C7-C8-C9,110.1
C8-C9-C10,113.4
C8-C9-C12,111.4
C10-C9-C12,110.2